Computed conformers (isolated molecules, atoms numbered as in the SMILES, hydrogens last, from a machine-learned potential, ±0.1 kcal/mol)

CC(=O)C[N@@]1C[C@@H]1[C@H]1CO1

| conformer | shape | energy above the lowest (kcal/mol) |
| --- | --- | --- |
| 1 | C1-C2-C4-N5 -16°; C2-C4-N5-C6 -154°; C6-C7-C8-C9 128° | 0.00 |
| 2 | C1-C2-C4-N5 54°; C2-C4-N5-C6 88°; C6-C7-C8-C9 120° | 1.16 |
| 3 | C1-C2-C4-N5 -164°; C2-C4-N5-C6 -146°; C6-C7-C8-C9 10° | 2.35 |
| 4 | C1-C2-C4-N5 -58°; C2-C4-N5-C6 -154°; C6-C7-C8-C9 -17° | 2.58 |

CC(=O)C[N@@]1C[C@H]1[C@H]1CO1

| conformer | shape | energy above the lowest (kcal/mol) |
| --- | --- | --- |
| 1 | C1-C2-C4-N5 -164°; C2-C4-N5-C6 -147°; C6-C7-C8-C9 -58° | 0.00 |
| 2 | C1-C2-C4-N5 -173°; C2-C4-N5-C6 -145°; C6-C7-C8-C9 -56° | 0.22 |
| 3 | C1-C2-C4-N5 -73°; C2-C4-N5-C6 -160°; C6-C7-C8-C9 -67° | 0.96 |
| 4 | C1-C2-C4-N5 -66°; C2-C4-N5-C6 -160°; C6-C7-C8-C9 -67° | 1.01 |
| 5 | C1-C2-C4-N5 19°; C2-C4-N5-C6 94°; C6-C7-C8-C9 -63° | 1.09 |

CO[C@@H]1CCC[C@@H](/C=N\c2cccc(C(N)=O)c2)C1

| conformer | shape | energy above the lowest (kcal/mol) |
| --- | --- | --- |
| 1 | C1-O2-C3-C4 -165°; C6-C7-C8-N9 -168°; C8-N9-C10-C11 -114°; C13-C14-C15-N16 -21°; C14-C15-N16-H35 -172°; O2 on C3 equatorial; C8 on C7 axial | 0.00 |
| 2 | C1-O2-C3-C4 -71°; C6-C7-C8-N9 -69°; C8-N9-C10-C11 115°; C13-C14-C15-N16 21°; C14-C15-N16-H35 22°; O2 on C3 equatorial; C8 on C7 axial | 0.60 |
| 3 | C1-O2-C3-C4 -72°; C6-C7-C8-N9 -133°; C8-N9-C10-C11 96°; C13-C14-C15-N16 158°; C14-C15-N16-H35 -172°; O2 on C3 equatorial; C8 on C7 axial | 0.65 |
| 4 | C1-O2-C3-C4 -72°; C6-C7-C8-N9 -44°; C8-N9-C10-C11 -73°; C13-C14-C15-N16 16°; C14-C15-N16-H35 172°; O2 on C3 equatorial; C8 on C7 axial | 1.65 |

CO[C@@H]1CCC[C@H](/C=N\c2cccc(C(N)=O)c2)C1

| conformer | shape | energy above the lowest (kcal/mol) |
| --- | --- | --- |
| 1 | C1-O2-C3-C4 -71°; C6-C7-C8-N9 114°; C8-N9-C10-C11 120°; C13-C14-C15-N16 22°; C14-C15-N16-H35 21°; O2 on C3 equatorial; C8 on C7 equatorial | 0.00 |
| 2 | C1-O2-C3-C4 -164°; C6-C7-C8-N9 116°; C8-N9-C10-C11 115°; C13-C14-C15-N16 20°; C14-C15-N16-H35 21°; O2 on C3 equatorial; C8 on C7 equatorial | 0.07 |
| 3 | C1-O2-C3-C4 -77°; C6-C7-C8-N9 123°; C8-N9-C10-C11 -123°; C13-C14-C15-N16 -23°; C14-C15-N16-H35 -172°; O2 on C3 equatorial; C8 on C7 equatorial | 0.14 |
| 4 | C1-O2-C3-C4 -164°; C6-C7-C8-N9 151°; C8-N9-C10-C11 107°; C13-C14-C15-N16 22°; C14-C15-N16-H35 22°; O2 on C3 equatorial; C8 on C7 equatorial | 0.50 |
| 5 | C1-O2-C3-C4 -165°; C6-C7-C8-N9 139°; C8-N9-C10-C11 105°; C13-C14-C15-N16 -17°; C14-C15-N16-H35 -172°; O2 on C3 equatorial; C8 on C7 equatorial | 0.85 |

OCCCBCc1ccccc1

| conformer | shape | energy above the lowest (kcal/mol) |
| --- | --- | --- |
| 1 | H13-O1-C2-C3 87°; O1-C2-C3-C4 -63°; C2-C3-C4-B5 -64°; C3-C4-B5-C6 145°; C4-B5-C6-C7 -88° | 0.00 |
| 2 | H13-O1-C2-C3 -67°; O1-C2-C3-C4 62°; C2-C3-C4-B5 178°; C3-C4-B5-C6 -177°; C4-B5-C6-C7 0° | 2.23 |
| 3 | H13-O1-C2-C3 -57°; O1-C2-C3-C4 -177°; C2-C3-C4-B5 -62°; C3-C4-B5-C6 132°; C4-B5-C6-C7 -12° | 2.69 |

O=C[C@@H]1C=CCC1

| conformer | shape | energy above the lowest (kcal/mol) |
| --- | --- | --- |
| 1 | O1-C2-C3-C4 121° | 0.00 |
| 2 | O1-C2-C3-C4 -9° | 0.59 |
| 3 | O1-C2-C3-C4 -4° | 0.67 |